## Reaction enthalpies from bond strengths (computed, isolated molecules, 298.15 K, bond dissociation enthalpies in kcal/mol, ±0.5 kcal/mol)

CC(C)CCS + ClCl → CCl + CC(Cl)CCS; broken C-C in CC(C)CCS 88.1, Cl-Cl in ClCl 57.8; formed C-Cl in CCl 83.6, C-Cl in CC(Cl)CCS 86.2; ΔH 145.9 - 169.8 = -23.9 kcal/mol